Geometry (computed, gas phase, Å, at the energy minimum)

C=C(/C=C\C(=O)O)C1CCC1, C9H12O2:

23
C9H12O2
C -0.024 0.065 -2.041
C 0.136 -0.541 -0.863
C -0.807 -1.581 -0.406
C -2.096 -1.422 -0.084
C -2.795 -0.119 -0.045
O -2.303 0.969 0.109
O -4.132 -0.296 -0.166
C 1.280 -0.279 0.064
C 2.227 0.916 -0.169
C 2.287 1.100 1.363
C 0.965 0.310 1.465
H 0.685 0.802 -2.391
H -0.866 -0.166 -2.677
H -0.398 -2.583 -0.322
H -2.698 -2.280 0.180
H -4.522 0.584 -0.109
H 1.865 -1.195 0.191
H 3.153 0.736 -0.709
H 1.691 1.743 -0.633
H 2.301 2.116 1.750
H 3.116 0.541 1.796
H 0.098 0.967 1.405
H 0.840 -0.385 2.293

Rotational constants (GHz): 2.163, 0.633, 0.592

CN[C@@H]1CC[C@@H](SC)CS1, C7H15NS2:

25
C7H15NS2
C -0.538 -2.190 3.168
N 0.205 -2.240 1.916
C -0.218 -1.293 0.923
C 0.530 -1.522 -0.378
C 0.071 -0.616 -1.517
C 0.260 0.868 -1.222
S -0.254 1.787 -2.700
C 0.377 3.423 -2.295
C -0.537 1.291 0.001
S 0.020 0.444 1.499
H -0.471 -1.230 3.688
H -1.589 -2.387 2.958
H -0.174 -2.974 3.827
H 1.197 -2.132 2.088
H -1.291 -1.427 0.764
H 0.382 -2.566 -0.661
H 1.598 -1.378 -0.195
H 0.616 -0.873 -2.426
H -0.989 -0.799 -1.721
H 1.320 1.075 -1.051
H -0.139 3.857 -1.441
H 0.199 4.051 -3.164
H 1.447 3.383 -2.101
H -1.598 1.094 -0.164
H -0.422 2.354 0.206

Rotational constants (GHz): 2.500, 0.478, 0.422

CC(C)(C)[C@@H]1CC[C@@H]2COC[C@@H]([C@H](O)c3ccon3)[C@H]21, C16H25NO3:

45
C16H25NO3
C -1.687 2.458 0.842
C -0.353 2.363 0.104
C 0.772 2.215 1.132
C -0.101 3.670 -0.654
C -0.337 1.192 -0.903
C -1.216 1.425 -2.164
C -1.766 0.045 -2.595
C -0.973 -0.943 -1.751
C -1.575 -2.308 -1.515
O -0.785 -3.036 -0.574
C -0.751 -2.379 0.693
C -0.073 -1.009 0.620
C 1.437 -1.150 0.396
O 1.787 -1.945 -0.725
C 2.118 -1.690 1.629
C 3.250 -2.550 1.674
C 3.482 -2.689 2.999
O 2.589 -1.989 3.714
N 1.719 -1.355 2.830
C -0.821 -0.187 -0.430
H -1.843 1.600 1.496
H -1.704 3.354 1.465
H -2.530 2.518 0.153
H 0.784 3.081 1.796
H 0.660 1.330 1.756
H 1.744 2.166 0.637
H 0.822 3.610 -1.233
H -0.914 3.910 -1.337
H -0.001 4.498 0.050
H 0.700 1.080 -1.242
H -2.037 2.105 -1.941
H -0.633 1.888 -2.958
H -1.667 -0.131 -3.665
H -2.827 -0.034 -2.347
H 0.020 -1.075 -2.187
H -2.597 -2.210 -1.124
H -1.606 -2.916 -2.418
H -1.776 -2.261 1.063
H -0.217 -3.049 1.365
H -0.195 -0.552 1.604
H 1.861 -0.163 0.205
H 1.094 -2.611 -0.834
H 3.776 -2.982 0.844
H 4.213 -3.233 3.570
H -1.841 -0.059 -0.040

Rotational constants (GHz): 0.500, 0.259, 0.198

CC(C)(C)[C@@H]1CC[C@@H]2COC[C@H]([C@@H](O)c3ccon3)[C@H]21, C16H25NO3:

45
C16H25NO3
C -1.436 2.173 0.361
C -1.877 1.229 -0.761
C -2.646 2.074 -1.782
C -2.817 0.169 -0.189
C -0.653 0.602 -1.462
C -0.992 -0.107 -2.802
C 0.021 -1.263 -2.966
C 1.035 -1.020 -1.857
C 1.845 -2.213 -1.399
O 2.396 -2.007 -0.087
C 2.472 -0.631 0.284
C 1.067 -0.047 0.470
C 0.479 -0.544 1.796
O 0.446 -1.958 1.886
C 1.204 0.029 2.986
C 1.409 -0.593 4.248
C 2.061 0.355 4.959
O 2.247 1.459 4.221
N 1.698 1.241 2.959
C 0.182 -0.459 -0.721
H -0.917 1.660 1.166
H -0.772 2.949 -0.023
H -2.308 2.664 0.796
H -3.459 2.608 -1.289
H -1.990 2.813 -2.246
H -3.080 1.461 -2.571
H -3.704 0.648 0.227
H -3.150 -0.533 -0.954
H -2.346 -0.405 0.609
H 0.030 1.432 -1.689
H -2.009 -0.498 -2.784
H -0.940 0.595 -3.632
H -0.471 -2.224 -2.804
H 0.471 -1.289 -3.957
H 1.714 -0.226 -2.185
H 1.206 -3.095 -1.325
H 2.662 -2.435 -2.091
H 3.032 -0.607 1.216
H 3.041 -0.066 -0.457
H 1.160 1.039 0.532
H -0.562 -0.221 1.867
H 1.169 -2.302 1.342
H 1.117 -1.582 4.544
H 2.448 0.394 5.961
H -0.482 -1.269 -0.396

Rotational constants (GHz): 0.510, 0.252, 0.194

O=Cc1cccc(C(=O)OCF)c1, C9H7FO3:

20
C9H7FO3
O -3.135 0.693 -3.280
C -2.708 0.886 -2.166
C -1.472 0.267 -1.636
C -0.718 -0.600 -2.431
C 0.439 -1.170 -1.925
C 0.850 -0.883 -0.625
C 0.099 -0.019 0.167
C 0.492 0.332 1.554
O -0.087 1.121 2.249
O 1.592 -0.360 1.961
C 2.068 -0.032 3.237
F 2.881 1.060 3.143
C -1.063 0.559 -0.341
H -3.234 1.555 -1.463
H -1.058 -0.809 -3.436
H 1.027 -1.839 -2.537
H 1.751 -1.324 -0.227
H 2.662 -0.877 3.567
H 1.248 0.209 3.905
H -1.635 1.232 0.284

Rotational constants (GHz): 2.244, 0.363, 0.321